Vibrations, calculated (gas phase, harmonic):

CC(=O)C/C(O)=C\C(=O)CN(C)C, C9H15NO3:

Vibrational wavenumbers, cm⁻¹: 2, 39, 47, 67, 85, 99, 126, 146, 187, 254, 258, 267, 308, 370, 378, 390, 402, 421, 471, 517, 552, 610, 641, 700, 798, 830, 850, 880, 892, 920, 966, 989, 996, 1054, 1071, 1079, 1123, 1149, 1187, 1198, 1208, 1235, 1296, 1306, 1314, 1350, 1377, 1380, 1403, 1421, 1444, 1463, 1472, 1482, 1485, 1493, 1499, 1504, 1507, 1518, 1649, 1720, 1761, 2943, 2948, 2962, 3048, 3053, 3054, 3077, 3078, 3082, 3123, 3124, 3126, 3170, 3210, 3474
Zero-point energy: 6.390 eV
Entropy at 298.15 K (vibrations below 60 cm^-1 counted as 60): 513.3 J/(mol K)
Rotational constants (GHz): 1.894, 0.325, 0.297

O=C=C(CC1CC1)c1ccc([N+](=O)[O-])cc1, C12H11NO3:

Vibrational wavenumbers, cm⁻¹: 28, 44, 61, 64, 92, 101, 122, 195, 213, 236, 305, 338, 360, 404, 418, 435, 496, 532, 536, 568, 640, 699, 712, 754, 765, 781, 818, 841, 849, 862, 867, 914, 964, 982, 988, 992, 1030, 1038, 1054, 1082, 1131, 1136, 1139, 1155, 1203, 1211, 1228, 1273, 1283, 1305, 1329, 1346, 1383, 1397, 1430, 1454, 1475, 1498, 1520, 1541, 1578, 1643, 1648, 2165, 3012, 3054, 3143, 3149, 3157, 3176, 3207, 3232, 3234, 3234, 3245
Zero-point energy: 5.672 eV
Entropy at 298.15 K (vibrations below 60 cm^-1 counted as 60): 508.4 J/(mol K)
Rotational constants (GHz): 1.524, 0.219, 0.195